Calculated positions (Å), relaxed molecules. Atoms in the order of the SMILES, hydrogens last

atom  x (Å)   y (Å)   z (Å)
Si1   -2.375  3.298   0.200
C2    -1.911  1.578   0.752
C3    -0.939  0.760   0.307
C4    -0.011  1.099   -0.772
N5    0.945   0.370   -1.208
C6    1.209   -0.874  -0.612
C7    0.819   -2.055  -1.241
C8    1.149   -3.263  -0.643
N9    1.834   -3.376  0.499
C10   2.217   -2.234  1.076
C11   1.936   -0.971  0.572
H12   -3.811  3.303   -0.135
H13   -1.601  3.747   -0.970
H14   -2.148  4.231   1.320
H15   -2.522  1.182   1.560
H16   -0.812  -0.219  0.756
H17   -0.148  2.057   -1.264
H18   0.273   -2.024  -2.172
H19   0.845   -4.192  -1.107
H20   2.776   -2.333  1.998
H21   2.277   -0.082  1.082

Bonds of each atom but hydrogen, with their lengths:
Si1: C2 1.865, H12 1.475, H13 1.473, H14 1.475
C2: Si1 1.865, C3 1.346, H15 1.088
C3: C2 1.346, C4 1.463, H16 1.085
C4: C3 1.463, N5 1.279, H17 1.086
N5: C4 1.279, C6 1.404
C6: N5 1.404, C7 1.394, C11 1.393
C7: C6 1.394, C8 1.388, H18 1.080
C8: C7 1.388, N9 1.336, H19 1.082
N9: C8 1.336, C10 1.336
C10: N9 1.336, C11 1.389, H20 1.083
C11: C6 1.393, C10 1.389, H21 1.080

Double bonds: C2=C3, C4=N5
Aromatic bonds: C6:C7, C6:C11, C7:C8, C8:N9, N9:C10, C10:C11

SMILES: [SiH3]/C=C\C=N/c1ccncc1

atom  x (Å)   y (Å)   z (Å)
C1    1.350   2.218   -1.755
N2    1.484   0.808   -2.067
C3    0.513   0.013   -1.925
C4    -0.906  0.255   -1.470
C5    -1.008  0.171   0.035
C6    -1.120  -1.074  0.660
C7    -1.187  -1.161  2.043
C8    -1.144  0.001   2.816
C9    -1.211  -0.086  4.246
N10   -1.261  -0.155  5.402
C11   -1.040  1.248   2.201
C12   -0.972  1.325   0.816
S13   0.900   -1.717  -2.389
C14   2.081   -1.992  -1.058
O15   -0.304  -2.535  -2.089
H16   1.763   2.394   -0.761
H17   0.322   2.583   -1.774
H18   1.945   2.784   -2.466
H19   -1.236  1.232   -1.818
H20   -1.538  -0.510  -1.920
H21   -1.149  -1.966  0.049
H22   -1.277  -2.122  2.528
H23   -1.016  2.143   2.804
H24   -0.899  2.295   0.343
H25   2.450   -3.007  -1.178
H26   2.885   -1.269  -1.169
H27   1.571   -1.879  -0.104

Bonds of each atom but hydrogen, with their lengths:
C1: N2 1.450, H16 1.091, H17 1.091, H18 1.086
N2: C1 1.450, C3 1.263
C3: N2 1.263, C4 1.510, S13 1.832
C4: C3 1.510, C5 1.511, H19 1.088, H20 1.090
C5: C4 1.511, C6 1.398, C12 1.394
C6: C5 1.398, C7 1.387, H21 1.082
C7: C6 1.387, C8 1.396, H22 1.080
C8: C7 1.396, C9 1.434, C11 1.394
C9: C8 1.434, N10 1.159
N10: C9 1.159
C11: C8 1.394, C12 1.389, H23 1.079
C12: C5 1.394, C11 1.389, H24 1.082
S13: C3 1.832, C14 1.801, O15 1.486
C14: S13 1.801, H25 1.087, H26 1.087, H27 1.088
O15: S13 1.486

Double bonds: N2=C3, S13=O15
Triple bond: C9#N10
Aromatic bonds: C5:C6, C5:C12, C6:C7, C7:C8, C8:C11, C11:C12

SMILES: C/N=C(\Cc1ccc(C#N)cc1)[S@@](C)=O

atom  x (Å)   y (Å)   z (Å)
N1    -0.196  -3.129  -2.972
C2    -0.288  -2.478  -1.685
C3    0.109   -1.015  -1.676
O4    0.548   -0.409  -2.620
O5    -0.082  -0.474  -0.461
C6    0.278   0.920   -0.366
C7    -0.002  1.385   1.016
C8    0.911   1.688   1.988
C9    0.306   2.110   3.203
C10   -1.058  2.116   3.124
S11   -1.608  1.615   1.585
H12   0.736   -3.011  -3.346
H13   -0.811  -2.671  -3.631
H14   0.347   -2.992  -0.963
H15   -1.305  -2.551  -1.300
H16   -0.288  1.472   -1.115
H17   1.337   1.032   -0.592
H18   1.976   1.611   1.834
H19   0.853   2.396   4.087
H20   -1.765  2.387   3.890

Bonds of each atom but hydrogen, with their lengths:
N1: C2 1.445, H12 1.011, H13 1.011
C2: N1 1.445, C3 1.516, H14 1.090, H15 1.090
C3: C2 1.516, O4 1.205, O5 1.344
O4: C3 1.205
O5: C3 1.344, C6 1.443
C6: O5 1.443, C7 1.485, H16 1.089, H17 1.089
C7: C6 1.485, C8 1.368, S11 1.719
C8: C7 1.368, C9 1.421, H18 1.079
C9: C8 1.421, C10 1.366, H19 1.078
C10: C9 1.366, S11 1.709, H20 1.077
S11: C7 1.719, C10 1.709

Double bond: C3=O4
Aromatic bonds: C7:C8, C7:S11, C8:C9, C9:C10, C10:S11

SMILES: NCC(=O)OCc1cccs1

atom  x (Å)   y (Å)   z (Å)
O1    -1.497  -0.649  -2.039
C2    -2.407  -1.101  -1.054
C3    -1.944  -0.750  0.358
C4    -0.666  -1.455  0.690
C5    0.567   -0.919  0.687
C6    0.897   0.470   0.407
C7    2.153   0.928   0.461
C8    2.548   2.340   0.196
F9    1.453   3.117   -0.127
H10   -0.627  -0.981  -1.802
H11   -2.564  -2.181  -1.136
H12   -3.352  -0.607  -1.270
H13   -2.722  -1.053  1.062
H14   -1.834  0.330   0.431
H15   -0.751  -2.513  0.913
H16   1.404   -1.565  0.928
H17   0.104   1.154   0.139
H18   2.967   0.259   0.719
H19   3.019   2.780   1.076
H20   3.253   2.399   -0.635

Bonds of each atom but hydrogen, with their lengths:
O1: C2 1.415, H10 0.961
C2: O1 1.415, C3 1.527, H11 1.094, H12 1.088
C3: C2 1.527, C4 1.497, H13 1.092, H14 1.088
C4: C3 1.497, C5 1.344, H15 1.085
C5: C4 1.344, C6 1.455, H16 1.084
C6: C5 1.455, C7 1.338, H17 1.081
C7: C6 1.338, C8 1.490, H18 1.085
C8: C7 1.490, F9 1.381, H19 1.091, H20 1.091
F9: C8 1.381

Double bonds: C4=C5, C6=C7

SMILES: OCC/C=C\C=C\CF

atom  x (Å)   y (Å)   z (Å)
F1    3.067   -0.483  -0.145
C2    1.946   -1.310  -0.121
C3    1.008   -0.884  0.981
C4    -0.182  -1.833  1.067
C5    -0.991  -1.551  2.328
C6    -1.192  -0.079  2.547
C7    -0.523  0.866   1.883
C8    0.531   0.580   0.848
C9    0.061   0.938   -0.549
C10   -1.257  0.742   -0.960
C11   -1.660  1.041   -2.258
C12   -0.732  1.549   -3.155
Cl13  -1.224  1.924   -4.772
C14   0.585   1.767   -2.771
C15   0.970   1.462   -1.472
H16   1.471   -1.249  -1.101
H17   2.298   -2.328  0.047
H18   1.560   -0.946  1.924
H19   0.158   -2.870  1.064
H20   -0.812  -1.702  0.184
H21   -1.961  -2.049  2.278
H22   -0.480  -1.975  3.198
H23   -1.918  0.217   3.294
H24   -0.740  1.909   2.079
H25   1.393   1.218   1.059
H26   -1.986  0.369   -0.254
H27   -2.682  0.889   -2.570
H28   1.293   2.172   -3.480
H29   1.996   1.621   -1.173

Bonds of each atom but hydrogen, with their lengths:
F1: C2 1.393
C2: F1 1.393, C3 1.509, H16 1.091, H17 1.090
C3: C2 1.509, C4 1.524, C8 1.545, H18 1.094
C4: C3 1.524, C5 1.525, H19 1.091, H20 1.093
C5: C4 1.525, C6 1.502, H21 1.092, H22 1.094
C6: C5 1.502, C7 1.335, H23 1.083
C7: C6 1.335, C8 1.505, H24 1.083
C8: C3 1.545, C7 1.505, C9 1.517, H25 1.093
C9: C8 1.517, C10 1.394, C15 1.397
C10: C9 1.394, C11 1.392, H26 1.081
C11: C10 1.392, C12 1.387, H27 1.079
C12: C11 1.387, Cl13 1.731, C14 1.389
Cl13: C12 1.731
C14: C12 1.389, C15 1.389, H28 1.081
C15: C9 1.397, C14 1.389, H29 1.080

Double bond: C6=C7
Aromatic bonds: C9:C10, C9:C15, C10:C11, C11:C12, C12:C14, C14:C15

SMILES: FC[C@@H]1CCC=C[C@@H]1c1ccc(Cl)cc1

atom  x (Å)   y (Å)   z (Å)
C1    0.610   2.091   -1.456
C2    -0.012  0.791   -1.057
O3    -0.011  -0.224  -1.703
O4    -0.590  0.887   0.164
C5    -1.211  -0.304  0.646
C6    -0.206  -1.135  1.428
Cl7   -1.077  -2.535  2.107
C8    0.927   -1.666  0.573
O9    2.052   -1.251  0.682
H10   -0.139  2.879   -1.437
H11   1.387   2.349   -0.739
H12   1.035   1.996   -2.449
H13   -2.007  0.018   1.311
H14   -1.622  -0.880  -0.180
H15   0.213   -0.563  2.253
H16   0.653   -2.453  -0.145

Bonds of each atom but hydrogen, with their lengths:
C1: C2 1.495, H10 1.087, H11 1.088, H12 1.084
C2: C1 1.495, O3 1.203, O4 1.354
O3: C2 1.203
O4: C2 1.354, C5 1.427
C5: O4 1.427, C6 1.521, H13 1.086, H14 1.088
C6: C5 1.521, Cl7 1.783, C8 1.515, H15 1.088
Cl7: C6 1.783
C8: C6 1.515, O9 1.204, H16 1.100
O9: C8 1.204

Double bonds: C2=O3, C8=O9

SMILES: CC(=O)OC[C@@H](Cl)C=O